## Tautomeric equilibria, computed (gas phase, 298.15 K, ±0.4 kcal/mol)

tautomer A: tautomer B; ΔH (A to B) (kcal/mol); ΔG (A to B) (kcal/mol)
- C=C(O)OCOCc1ccccc1: CC(=O)OCOCc1ccccc1; -27.2; -27.3
- CC(C)(C)COC=C(O)O: CC(C)(C)COCC(=O)O; -23.9; -23.3
- CC(C)COC=C(O)O: CC(C)COCC(=O)O; -23.8; -23.3
- CC(C)COCC(=N)O: CC(C)COCC(N)=O; -12.2; -12.6
- CC(C)COC=C(N)O: CC(C)COCC(N)=O; -24.6; -24.9
- CCCOC=C(O)OC: CCCOCC(=O)OC; -24.9; -25.1
- CCCOCC(=N)O: CCCOCC(N)=O; -12.2; -13.2
- CCCOC=C(N)O: CCCOCC(N)=O; -24.5; -24.8
- C=C(O)OCOCCC: CCCOCOC(C)=O; -25.0; -26.2
- CCOC=C(O)OC: CCOCC(=O)OC; -24.9; -25.0
- C=C(O)COCC: CCOCC(C)=O; -10.8; -11.5
- CCOC=C(C)O: CCOCC(C)=O; -7.1; -7.5
- CCOC=C(N)O: CCOCC(N)=O; -25.9; -26.1
- CCOCC(=N)O: CCOCC(N)=O; -12.2; -12.6
- CCOC=CO: CCOCC=O; -5.0; -5.3
- CCOC=[N+]([O-])O: CCOC[N+](=O)[O-]; -14.4; -14.6